## Bond strengths (computed, isolated molecules, 298.15 K, from a machine-learned potential, ±2 kJ/mol)

### COCOC(=O)C(O)NC(C)=O

bond: radicals formed; bond dissociation enthalpy (kJ/mol)
C-H: COCOC(=O)[C](O)NC(C)=O + [H] (hydrogen atom); 334
C-O: COCOC(=O)[CH]NC(C)=O + [OH] (hydroxyl radical); 342
C-N: COCOC(=O)[CH]O + CC([NH])=O; 350
C-O: [CH3] (methyl radical) + CC(=O)NC(O)C(=O)OC[O]; 351
C-C: COCO[C]=O + CC(=O)N[CH]O; 351
C-O: C[O] (methoxy radical) + [CH2]OC(=O)C(O)NC(C)=O; 374
C-C: COCOC(=O)C(O)N[C]=O + [CH3] (methyl radical); 380
C-O: [CH2]OC + CC(=O)NC(O)C([O])=O; 384
C-N: COCOC(=O)C([NH])O + C[C]=O (acetyl radical); 405
C-H: [CH2]C(=O)NC(O)C(=O)OCOC + [H] (hydrogen atom); 412
C-H: [CH2]OCOC(=O)C(O)NC(C)=O + [H] (hydrogen atom); 412
C-O: COC[O] + CC(=O)NC(O)[C]=O; 413
C-H: CO[CH]OC(=O)C(O)NC(C)=O + [H] (hydrogen atom); 422
O-H: COCOC(=O)C([O])NC(C)=O + [H] (hydrogen atom); 459
N-H: COCOC(=O)C(O)[N]C(C)=O + [H] (hydrogen atom); 460

### NC(=O)c1cc(O)no1

O-H: NC(=O)c1cc([O])no1 + [H] (hydrogen atom); 396
C-N: [NH2] (amino radical) + O=[C]c1cc(O)no1; 432
C-C: N[C]=O + Oc1c[c]on1; 447
N-H: [NH]C(=O)c1cc(O)no1 + [H] (hydrogen atom); 483
C-O: NC(=O)c1c[c]no1 + [OH] (hydroxyl radical); 492
C-H: NC(=O)c1[c]c(O)no1 + [H] (hydrogen atom); 518

### CC(CC=O)c1ccc(N)cc1

C-C: C[CH]c1ccc(N)cc1 + [CH2]C=O; 289
C-C: [CH3] (methyl radical) + Nc1ccc([CH]CC=O)cc1; 318
C-C: [CH2]C(C)c1ccc(N)cc1 + [CH]=O (formyl radical); 350
C-H: C[C](CC=O)c1ccc(N)cc1 + [H] (hydrogen atom); 360
C-H: CC(C[C]=O)c1ccc(N)cc1 + [H] (hydrogen atom); 372
N-H: CC(CC=O)c1ccc([NH])cc1 + [H] (hydrogen atom); 378
C-H: CC([CH]C=O)c1ccc(N)cc1 + [H] (hydrogen atom); 378
C-H: [CH2]C(CC=O)c1ccc(N)cc1 + [H] (hydrogen atom); 425
C-C: C[CH]CC=O + Nc1cc[c]cc1; 425
C-N: CC(CC=O)c1cc[c]cc1 + [NH2] (amino radical); 435
C-H: CC(CC=O)c1[c]cc(N)cc1 + [H] (hydrogen atom); 467
C-H: CC(CC=O)c1c[c]c(N)cc1 + [H] (hydrogen atom); 473

### CC(=O)CCC(=N)OCS

C-O: CC(=O)CCC(=N)[O] + [CH2]S; 309
C-S: [CH2]OC(=N)CCC(C)=O + [SH] (sulfanyl radical); 317
C-C: [CH2]C(C)=O + [CH2]C(=N)OCS; 333
C-C: C[C]=O (acetyl radical) + [CH2]CC(=N)OCS; 358
C-C: [CH3] (methyl radical) + N=C(CC[C]=O)OCS; 360
S-H: CC(=O)CCC(=N)OC[S] + [H] (hydrogen atom); 367
C-H: CC(=O)[CH]CC(=N)OCS + [H] (hydrogen atom); 389
C-H: CC(=O)C[CH]C(=N)OCS + [H] (hydrogen atom); 392
C-C: [CH2]CC(C)=O + N=[C]OCS; 403
C-H: [CH2]C(=O)CCC(=N)OCS + [H] (hydrogen atom); 404
C-H: CC(=O)CCC(=N)O[CH]S + [H] (hydrogen atom); 409
C-O: CC(=O)CC[C]=N + [O]CS; 412
N-H: CC(=O)CCC(=[N])OCS + [H] (hydrogen atom); 417

### CCCNC(=O)c1cccc(CC)c1

C-C: [CH2]c1cccc(C(=O)NCCC)c1 + [CH3] (methyl radical); 326
C-C: [CH2]C (ethyl radical) + [CH2]NC(=O)c1cccc(CC)c1; 345
C-H: C[CH]c1cccc(C(=O)NCCC)c1 + [H] (hydrogen atom); 367
C-C: [CH3] (methyl radical) + [CH2]CNC(=O)c1cccc(CC)c1; 378
C-H: CC[CH]NC(=O)c1cccc(CC)c1 + [H] (hydrogen atom); 388
C-N: [CH2]CC + CCc1cccc(C([NH])=O)c1; 396
C-N: CCC[NH] + CCc1cccc([C]=O)c1; 402
C-H: C[CH]CNC(=O)c1cccc(CC)c1 + [H] (hydrogen atom); 416
C-C: CCCN[C]=O + CCc1c[c]ccc1; 423
C-H: [CH2]CCNC(=O)c1cccc(CC)c1 + [H] (hydrogen atom); 425
C-H: [CH2]Cc1cccc(C(=O)NCCC)c1 + [H] (hydrogen atom); 427
C-C: CCCNC(=O)c1c[c]ccc1 + [CH2]C (ethyl radical); 429
N-H: CCC[N]C(=O)c1cccc(CC)c1 + [H] (hydrogen atom); 443
C-H: CCCNC(=O)c1[c]c(CC)ccc1 + [H] (hydrogen atom); 463
C-H: CCCNC(=O)c1[c]ccc(CC)c1 + [H] (hydrogen atom); 464
C-H: CCCNC(=O)c1c[c]cc(CC)c1 + [H] (hydrogen atom); 471
C-H: CCCNC(=O)c1cc[c]c(CC)c1 + [H] (hydrogen atom); 472

### CSC1C=C1C1CO1

C-S: [CH3] (methyl radical) + [S]C1C=C1C1CO1; 295
C-S: C[S] + [CH]1C=C1C1CO1; 314
C-H: [CH2]SC1C=C1C1CO1 + [H] (hydrogen atom); 389
C-H: CSC1C=C1[C]1CO1 + [H] (hydrogen atom); 390
C-H: CS[C]1C=C1C1CO1 + [H] (hydrogen atom); 398
C-H: CSC1C=C1C1[CH]O1 + [H] (hydrogen atom); 434
C-C: CSC1[C]=C1 + [CH]1CO1; 440
C-H: CSC1[C]=C1C1CO1 + [H] (hydrogen atom); 446

### Cc1ccc(O)cc1

O-H: Cc1ccc([O])cc1 + [H] (hydrogen atom); 359
C-H: [CH2]c1ccc(O)cc1 + [H] (hydrogen atom); 372
C-C: [CH3] (methyl radical) + Oc1cc[c]cc1; 434
C-O: Cc1cc[c]cc1 + [OH] (hydroxyl radical); 465
C-H: Cc1[c]cc(O)cc1 + [H] (hydrogen atom); 471
C-H: Cc1c[c]c(O)cc1 + [H] (hydrogen atom); 473

### CC(C)C1CC(=O)N(CN)C1

C-N: [CH2]N1CC(C(C)C)CC1=O + [NH2] (amino radical); 340
C-C: C[CH]C (isopropyl radical) + NCN1C[CH]CC1=O; 362
C-C: [CH3] (methyl radical) + C[CH]C1CC(=O)N(CN)C1; 372
C-N: CC(C)C1C[N]C(=O)C1 + [CH2]N; 379
C-H: CC(C)C1[CH]N(CN)C(=O)C1 + [H] (hydrogen atom); 386
C-H: CC(C)C1CC(=O)N([CH]N)C1 + [H] (hydrogen atom); 388
C-H: CC(C)C1[CH]C(=O)N(CN)C1 + [H] (hydrogen atom); 399
C-H: CC(C)[C]1CC(=O)N(CN)C1 + [H] (hydrogen atom); 407
C-H: C[C](C)C1CC(=O)N(CN)C1 + [H] (hydrogen atom); 409
N-H: CC(C)C1CC(=O)N(C[NH])C1 + [H] (hydrogen atom); 423
C-H: [CH2]C(C)C1CC(=O)N(CN)C1 + [H] (hydrogen atom); 427